# Conformers, calculated (gas phase, atoms numbered as in the SMILES, hydrogens last, from a machine-learned potential, ±0.4 kJ/mol)

## O=C1[C@@H](O)CC[C@@H]1[N+](=O)[O-]

conformer: shape, ΔE (kJ/mol)
- 1: C2-C3-O4-H12 -31°; C6-C7-N8-O9 118°, 0.0
- 2: C2-C3-O4-H12 -61°; C6-C7-N8-O9 -78°, 4.8

## O=C(O)[C@@]1(Oc2ccc3cnccc3n2)CCCO[C@@H]1/C=N/O

- 1: O1-C2-O3-H24 1°; O1-C2-C4-O5 -156°; C2-C4-O5-C6 57°; C4-O5-C6-C7 177°; O19-C20-C21-N22 121°; C2 on C4 equatorial; O5 on C4 axial; C21 on C20 equatorial, 0.0
- 2: O1-C2-O3-H24 -174°; O1-C2-C4-O5 -33°; C2-C4-O5-C6 -53°; C4-O5-C6-C7 171°; O19-C20-C21-N22 4°; C2 on C4 axial; O5 on C4 equatorial; C21 on C20 axial; hydrogen bond O3-H···O19 1.81 Å, 11.2
- 3: O1-C2-O3-H24 170°; O1-C2-C4-O5 141°; C2-C4-O5-C6 83°; C4-O5-C6-C7 148°; O19-C20-C21-N22 114°; C2 on C4 equatorial; O5 on C4 axial; C21 on C20 equatorial; hydrogen bond O3-H···N15 1.72 Å, 11.9
- 4: O1-C2-O3-H24 4°; O1-C2-C4-O5 -159°; C2-C4-O5-C6 58°; C4-O5-C6-C7 178°; O19-C20-C21-N22 -4°; C2 on C4 equatorial; O5 on C4 axial; C21 on C20 equatorial, 15.8
- 5: O1-C2-O3-H24 -1°; O1-C2-C4-O5 44°; C2-C4-O5-C6 55°; C4-O5-C6-C7 180°; O19-C20-C21-N22 105°; C2 on C4 axial; O5 on C4 equatorial; C21 on C20 axial, 17.2